## Geometry, calculated (isolated molecules, Å, at the energy minimum)

### O=[N+]([O-])C=C=CCF, C4H4FNO2

Rotational constants (GHz): 7.643, 0.774, 0.737

12
C4H4FNO2
O 0.3340 1.8302 3.0631
F -0.1972 -0.9218 -3.0625
H -1.4230 -1.4585 -0.7261
C -0.4297 1.1416 1.0331
C -0.5331 0.1963 0.1385
C -0.6058 -0.7479 -0.7559
H -0.8599 2.1271 0.9781
N 0.3229 0.9038 2.2648
H 0.9366 -1.8731 -1.7117
O 0.8782 -0.1717 2.4130
H 1.1509 -0.1080 -1.8072
C 0.4260 -0.9180 -1.8273

### CC(C)(C)c1nc([C@H](O)C2CCC2)c[nH]1, C12H20N2O

Rotational constants (GHz): 1.523, 0.282, 0.270

35
C12H20N2O
C -1.4721 -3.7398 -0.6134
H 1.6911 0.6263 1.3641
C -0.4324 0.2223 -1.5392
H -0.1446 5.3013 1.2150
O 1.7804 1.5477 1.0921
H 0.6871 -4.7078 0.7868
H 1.9552 4.0213 0.8017
H 1.2590 -3.8734 -0.6654
H -1.6318 -4.7334 -0.1963
H -0.8110 0.8585 -2.3173
H -0.4668 2.8262 1.2850
H -1.6072 -1.5194 -1.8894
C -0.5507 3.2718 0.2952
C -1.0608 -2.8241 1.6751
C -0.0505 4.7336 0.2923
H -1.0924 -3.8642 -1.6289
N -0.8961 -1.0623 -1.3500
C -0.4861 -2.9718 0.2631
H -1.5362 3.0648 -0.1166
H -2.0053 -2.2795 1.6563
N 0.6301 -0.7308 0.1943
C 1.3884 1.5885 -0.2694
C -0.2328 -1.5974 -0.2927
H 1.5630 -3.1726 0.9256
H 1.9326 4.7723 -0.8120
C 0.6829 2.8971 -0.5550
C 1.3525 4.2079 -0.0847
H 2.2894 1.5356 -0.8948
H 0.4492 2.9514 -1.6215
C 0.5157 0.4059 -0.5738
H -1.2380 -3.8080 2.1114
H -0.4936 5.3042 -0.5230
H -2.4444 -3.2450 -0.6552
H -0.3651 -2.2783 2.3095
C 0.8412 -3.7289 0.3311

### C=CCS(=O)(=O)NCO, C4H9NO3S

Rotational constants (GHz): 2.308, 0.999, 0.835

18
C4H9NO3S
H -0.9767 1.3088 -1.5629
H 1.4543 0.3093 -0.8002
O -0.5736 -1.3261 -1.7526
H -2.1574 1.9152 -0.3861
H -2.5052 -0.2877 -2.0684
C 1.7613 -0.3823 1.2191
H 2.3662 0.9337 2.7444
C -1.7803 1.0259 -0.8823
H -1.8191 -0.0842 0.8983
S -0.3333 -1.1274 -0.3519
C 2.0752 0.8134 1.7116
H 1.9216 -1.3970 -0.6777
N -1.2006 0.1698 0.1408
H 2.0501 1.7007 1.0930
H 1.7783 -1.2610 1.8501
O -2.8570 0.4563 -1.5678
C 1.3564 -0.5949 -0.2008
O -0.5602 -2.1724 0.5934

### C=C[C@H](Cl)S/C=C/Br, C5H6BrClS

Rotational constants (GHz): 2.327, 0.319, 0.296

14
C5H6BrClS
C -0.2220 0.7820 -0.1203
H 1.9458 2.3761 0.2245
C -0.7035 -1.8786 -0.5124
Br -0.3354 -4.3619 -1.7937
C 1.1302 2.5818 0.9041
C -0.0316 -3.0273 -0.5059
H -0.8265 2.0975 1.5251
C -0.0044 1.8888 0.8522
H 1.2670 3.3726 1.6261
Cl -1.6183 1.1817 -1.1851
H -1.4358 -1.6406 -1.2728
H 0.7091 -3.2866 0.2343
S -0.5033 -0.7420 0.8071
H 0.6287 0.6566 -0.7833

### C=C[C@H](Cl)S/C=C\Br, C5H6BrClS

Rotational constants (GHz): 2.407, 0.384, 0.368

14
C5H6BrClS
H -0.6320 -0.5569 -0.9929
C -1.0976 1.9740 0.4941
S 1.4250 -0.9021 0.2507
C 1.1755 0.8901 0.3016
C -0.3566 -2.6227 -0.8704
Cl 1.3209 1.6356 -1.3159
H -1.0584 2.3794 -0.5060
C -0.0962 1.2590 0.9987
C -0.0100 -1.3619 -0.6228
H -1.2364 -2.8947 -1.4287
H -0.1589 0.8615 2.0047
Br 0.6682 -4.0782 -0.2729
H -1.9761 2.1706 1.0900
H 2.0326 1.2464 0.8699

### CC(C)(CBr)c1ccc2ncc(F)nc2n1, C11H11BrFN3

Rotational constants (GHz): 0.735, 0.222, 0.212

27
C11H11BrFN3
F 4.8595 1.1703 1.6526
H -2.4929 2.2573 -1.4547
Br -0.9526 1.1585 -3.0535
C -0.4228 -0.1366 -0.1219
C -2.2053 1.1676 1.0103
C 3.8749 0.4024 1.1961
H -2.6051 -0.8185 -1.7960
C 4.1925 -0.9626 0.9534
H 1.2133 -3.1092 -0.4022
C 1.0069 -2.0680 -0.1986
H 5.1924 -1.3295 1.1401
C 2.0438 -1.2542 0.2901
H -3.1410 1.7126 0.8808
C -1.7638 0.5562 -0.3273
H -1.4450 1.8445 1.3930
H -3.7826 0.1792 -0.9478
C -2.8546 -0.3809 -0.8311
H -1.0375 -2.1059 -0.7920
H -3.0387 -1.1825 -0.1158
N 2.7269 0.9454 1.0122
C 1.7569 0.1057 0.5409
N 0.5402 0.6424 0.3368
C -0.2265 -1.5093 -0.4065
C -1.5613 1.7239 -1.2890
N 3.2842 -1.7836 0.5047
H -0.7925 2.3945 -0.9208
H -2.3693 0.3801 1.7461